Enthalpies of isomers (calculated, isolated molecules, 298.15 K, ±1.3 kJ/mol)

C13H12N2O2:

isomer: ΔH relative to the lowest isomer listed (kJ/mol)
- CC(=O)N/C=C\[C@H](C=O)c1ccc(C#N)cc1: 0.0
- CC(=O)N/C=C/[C@H](C=O)c1ccc(C#N)cc1: 11.1

C17H25N3O2S:

- C[C@H]1[C@H](CO)C[C@H](/N=N/c2coc3c2CCN3)[C@H]2CC[C@H](S)[C@@H]12: 0.0
- C[C@H]1[C@H](CO)C[C@@H](/N=N/c2coc3c2CCN3)[C@H]2CC[C@H](S)[C@@H]12: 12.6
- C[C@H]1[C@H](CO)C[C@@H](/N=N/c2coc3c2CCN3)[C@H]2CC[C@@H](S)[C@@H]12: 15.3